A relaxed molecule: calculated positions (Å); atoms in no particular order

atom  x (Å)   y (Å)   z (Å)
H1    0.123   2.034   -0.636
O2    3.029   -4.407  -0.886
H3    1.028   -0.152  -1.194
C4    -1.453  3.813   0.550
H5    -1.362  -0.230  0.790
O6    1.788   -3.983  0.931
H7    -0.391  -2.452  0.240
C8    -0.629  0.239   0.143
H9    -2.887  4.387   1.867
H10   -0.698  4.247   -0.094
C11   -1.521  2.478   0.694
C12   0.318   -1.965  -0.419
C13   0.302   -0.631  -0.543
N14   -2.334  4.732   1.101
H15   2.006   -2.262  -1.711
H16   -2.279  2.046   1.339
H17   -1.941  5.636   1.297
H18   0.769   -3.484  -1.869
C19   2.029   -3.778  -0.228
C20   1.281   -2.844  -1.144
C21   -0.618  1.581   0.017
H22   3.440   -5.000  -0.244

Bonds of each atom but hydrogen, with their lengths:
O2: C19 1.352, H22 0.966
C4: H10 1.083, C11 1.344, N14 1.387
O6: C19 1.201
C8: H5 1.084, C13 1.447, C21 1.348
C11: C4 1.344, H16 1.085, C21 1.442
C12: H7 1.084, C13 1.340, C20 1.492
C13: H3 1.086, C8 1.447, C12 1.340
N14: C4 1.387, H9 1.006, H17 1.005
C19: O2 1.352, O6 1.201, C20 1.507
C20: C12 1.492, H15 1.089, H18 1.094, C19 1.507
C21: H1 1.087, C8 1.348, C11 1.442

Double bonds: C4=C11, O6=C19, C8=C21, C12=C13

SMILES: N/C=C/C=C/C=C/CC(=O)O

Atoms in the order of the SMILES: N14, C4, C11, C21, C8, C13, C12, C20, C19, O6, O2